Calculated isomers (isolated molecules, 298.15 K)

C7H17NOSi (±1.9 kJ/mol):

isomer: enthalpy above the lowest of these (kJ/mol)
CCOC(=N)C[Si](C)(C)C: 0.0
CN(C)/C=C/O[Si](C)(C)C: 5.4

C10H16O3S (±1 kJ/mol):

C=C[C@@H](C[C@@H](C=C)C(=O)OC)[S@@](C)=O: 0.0
C=C[C@@H](C[C@@H](C=C)C(=O)OC)[S@](C)=O: 0.4
C=C[C@H](C[C@@H](C=C)[S@](C)=O)C(=O)OC: 0.5
C=C[C@H](C[C@@H](C=C)[S@@](C)=O)C(=O)OC: 1.3

C5H11NS2 (±0.8 kJ/mol):

S[C@H]1CCC[C@@H](S)N1: 0.0
S[C@H]1CCC[C@H](S)N1: 0.0